Conformers (calculated, isolated molecules, atoms numbered as in the SMILES, hydrogens last, ±0.004 eV)

**C[Si](C)(C)C1NCCCN1**

conformer: shape | relative energy (eV)
- 1: C1-Si2-C5-N6 -54°; Si2 on C5 equatorial | 0.000
- 2: C1-Si2-C5-N6 -175° | 0.261

**C[Si](C)(C)[C@@H]1NCNCC[C@@]2(F)CNC[C@@H](Cl)[C@@H]12**

- 1: C1-Si2-C5-N6 176°; C10 on C11 axial; F12 on C11 equatorial; Cl17 on C16 axial; C5 on C18 equatorial | 0.000
- 2: C1-Si2-C5-N6 -28°; C10 on C11 equatorial; F12 on C11 axial; Cl17 on C16 equatorial; C5 on C18 axial | 0.213

**C[Si](C)(C)[C@@H]1NCNCC[C@@]2(F)CNC[C@@H](Cl)[C@H]12**

- 1: C1-Si2-C5-N6 177°; C10 on C11 equatorial; F12 on C11 axial; Cl17 on C16 equatorial; C5 on C18 equatorial | 0.000
- 2: C1-Si2-C5-N6 72°; C10 on C11 equatorial; F12 on C11 axial; Cl17 on C16 equatorial; C5 on C18 equatorial | 0.048
- 3: C1-Si2-C5-N6 -73° | 0.096
- 4: C1-Si2-C5-N6 173° | 0.135
- 5: C1-Si2-C5-N6 41°; C10 on C11 equatorial; F12 on C11 axial; Cl17 on C16 equatorial; C5 on C18 equatorial | 0.180

**C[Si](C)(C)[C@@H]1NCO[C@@]2(N)CCC[C@H]3CCO[C@@]312**

- 1: C1-Si2-C5-N6 -167°; O8-C9-N10-H32 -47°; hydrogen bond N10-H···N6 2.23 Å | 0.000
- 2: C1-Si2-C5-N6 69°; O8-C9-N10-H32 -50°; hydrogen bond N10-H···N6 2.23 Å | 0.118
- 3: C1-Si2-C5-N6 -159°; O8-C9-N10-H32 -56°; Si2 on C5 axial; N10 on C9 axial; C11 on C9 equatorial; O17 on C18 axial; C14 on C18 equatorial; O8 on C9 equatorial; N10 on C9 axial; C15 on C14 equatorial; O17 on C18 axial; C5 on C18 equatorial | 0.208

**C[Si](C)(C)[C@@H]1O[C@@H](NC(=O)N[C@@H]2CCCSC2)O[C@H]1C(F)(F)F**

- 1: C1-Si2-C5-O6 -57°; O6-C7-N8-C9 -101°; C7-N8-C9-O10 -11°; N8-C9-N11-C12 172°; C9-N11-C12-C13 -72°; N11 on C12 axial | 0.000
- 2: C1-Si2-C5-O6 -172°; O6-C7-N8-C9 -75°; C7-N8-C9-O10 -153°; N8-C9-N11-C12 172°; C9-N11-C12-C13 67°; N11 on C12 equatorial; hydrogen bond N11-H···O6 2.11 Å | 0.025
- 3: C1-Si2-C5-O6 58°; O6-C7-N8-C9 -81°; C7-N8-C9-O10 -8°; N8-C9-N11-C12 169°; C9-N11-C12-C13 -78°; N11 on C12 equatorial | 0.061
- 4: C1-Si2-C5-O6 -61°; O6-C7-N8-C9 68°; C7-N8-C9-O10 148°; N8-C9-N11-C12 174°; C9-N11-C12-C13 67°; N11 on C12 equatorial; hydrogen bond N11-H···O6 2.07 Å | 0.118
- 5: C1-Si2-C5-O6 -174°; O6-C7-N8-C9 61°; C7-N8-C9-O10 -12°; N8-C9-N11-C12 171°; C9-N11-C12-C13 67°; N11 on C12 equatorial | 0.252

**C[Si](C)(C)[C@@H]1O[C@@H](NC(=O)N[C@H]2CCCSC2)O[C@@H]1C(F)(F)F**

- 1: C1-Si2-C5-O6 -56°; O6-C7-N8-C9 63°; C7-N8-C9-O10 154°; N8-C9-N11-C12 -172°; C9-N11-C12-C13 83°; N11 on C12 axial; hydrogen bond N11-H···O6 2.11 Å | 0.000
- 2: C1-Si2-C5-O6 179°; O6-C7-N8-C9 -85°; C7-N8-C9-O10 -11°; N8-C9-N11-C12 167°; C9-N11-C12-C13 138°; N11 on C12 axial | 0.098
- 3: C1-Si2-C5-O6 -178°; O6-C7-N8-C9 -157°; C7-N8-C9-O10 -11°; N8-C9-N11-C12 167°; C9-N11-C12-C13 149°; N11 on C12 axial | 0.154
- 4: C1-Si2-C5-O6 51°; O6-C7-N8-C9 -96°; C7-N8-C9-O10 -9°; N8-C9-N11-C12 170°; C9-N11-C12-C13 165°; N11 on C12 equatorial | 0.194
- 5: C1-Si2-C5-O6 -179°; O6-C7-N8-C9 64°; C7-N8-C9-O10 -6°; N8-C9-N11-C12 172°; C9-N11-C12-C13 164°; N11 on C12 equatorial | 0.236